# Bond lengths and angles, computed (gas phase, atoms numbered as in the SMILES, hydrogens last)

## CCOc1cc(/N=C(\C=N/O)c2ccccc2)ncc1NC(C)=O

| bond | length (Å) |
| --- | --- |
| C1-C2 | 1.507 |
| C2-O3 | 1.427 |
| O3-C4 | 1.356 |
| C4:C5 | 1.379 |
| C5:C6 | 1.399 |
| C6-N7 | 1.405 |
| N7=C8 | 1.279 |
| C8-C9 | 1.497 |
| C9=N10 | 1.274 |
| N10-O11 | 1.405 |
| C8-C12 | 1.478 |
| C12:C13 | 1.399 |
| C13:C14 | 1.386 |
| C14:C15 | 1.394 |
| C15:C16 | 1.389 |
| C16:C17 | 1.391 |
| C6:N18 | 1.325 |
| N18:C19 | 1.342 |
| C19:C20 | 1.389 |
| C20-N21 | 1.400 |
| N21-C22 | 1.368 |
| C22-C23 | 1.510 |
| C22=O24 | 1.215 |
| C20:C4 | 1.408 |
| C17:C12 | 1.395 |

| angle | value (degrees) |
| --- | --- |
| C1-C2-O3 | 107.3 |
| C2-O3-C4 | 117.2 |
| O3-C4-C5 | 125.2 |
| O3-C4-C20 | 115.4 |
| C5-C4-C20 | 119.4 |
| C4-C5-C6 | 117.8 |
| C5-C6-N7 | 117.0 |
| C5-C6-N18 | 123.7 |
| N7-C6-N18 | 119.2 |
| C6-N7-C8 | 119.4 |
| N7-C8-C9 | 124.4 |
| N7-C8-C12 | 119.2 |
| C9-C8-C12 | 116.4 |
| C8-C9-N10 | 125.3 |

## C[C@@H]1CCCN[C@@H]2[C@@H]1[C@H](CN)[C@H](CC(=O)c1cncs1)N[C@H]2F

| bond | length (Å) |
| --- | --- |
| C1-C2 | 1.526 |
| C2-C3 | 1.534 |
| C3-C4 | 1.526 |
| C4-C5 | 1.531 |
| C5-N6 | 1.461 |
| N6-C7 | 1.457 |
| C7-C8 | 1.539 |
| C8-C9 | 1.543 |
| C9-C10 | 1.527 |
| C10-N11 | 1.460 |
| C9-C12 | 1.543 |
| C12-C13 | 1.531 |
| C13-C14 | 1.511 |
| C14=O15 | 1.218 |
| C14-C16 | 1.471 |
| C16:C17 | 1.372 |
| C17:N18 | 1.365 |
| N18:C19 | 1.307 |
| C19:S20 | 1.712 |
| C12-N21 | 1.469 |
| N21-C22 | 1.435 |
| C22-F23 | 1.387 |
| C8-C2 | 1.541 |
| S20:C16 | 1.718 |
| C22-C7 | 1.519 |

| angle | value (degrees) |
| --- | --- |
| C1-C2-C3 | 112.5 |
| C1-C2-C8 | 114.1 |
| C3-C2-C8 | 112.7 |
| C2-C3-C4 | 117.4 |
| C3-C4-C5 | 115.1 |
| C4-C5-N6 | 113.2 |
| C5-N6-C7 | 113.6 |
| N6-C7-C8 | 113.5 |
| N6-C7-C22 | 108.4 |
| C8-C7-C22 | 108.1 |
| C7-C8-C9 | 108.5 |
| C7-C8-C2 | 114.5 |
| C9-C8-C2 | 113.2 |
| C8-C9-C10 | 114.8 |

## C[C@@H]1CCCN[C@@H]2[C@H]1[C@H](CN)[C@@H](CC(=O)c1cncs1)N[C@@H]2F

| bond | length (Å) |
| --- | --- |
| C1-C2 | 1.528 |
| C2-C3 | 1.536 |
| C3-C4 | 1.528 |
| C4-C5 | 1.519 |
| C5-N6 | 1.456 |
| N6-C7 | 1.457 |
| C7-C8 | 1.535 |
| C8-C9 | 1.533 |
| C9-C10 | 1.529 |
| C10-N11 | 1.468 |
| C9-C12 | 1.543 |
| C12-C13 | 1.534 |
| C13-C14 | 1.509 |
| C14=O15 | 1.218 |
| C14-C16 | 1.470 |
| C16:C17 | 1.371 |
| C17:N18 | 1.366 |
| N18:C19 | 1.307 |
| C19:S20 | 1.712 |
| C12-N21 | 1.471 |
| N21-C22 | 1.405 |
| C22-F23 | 1.427 |
| C8-C2 | 1.538 |
| S20:C16 | 1.716 |
| C22-C7 | 1.538 |

| angle | value (degrees) |
| --- | --- |
| C1-C2-C3 | 109.4 |
| C1-C2-C8 | 109.7 |
| C3-C2-C8 | 113.7 |
| C2-C3-C4 | 114.6 |
| C3-C4-C5 | 115.2 |
| C4-C5-N6 | 112.2 |
| C5-N6-C7 | 112.8 |
| N6-C7-C8 | 113.5 |
| N6-C7-C22 | 111.9 |
| C8-C7-C22 | 110.9 |
| C7-C8-C9 | 111.3 |
| C7-C8-C2 | 114.1 |
| C9-C8-C2 | 113.3 |
| C8-C9-C10 | 116.1 |

## C[P@@](CC(N)=O)c1cc(OC(F)(F)F)c(C(=O)OCCl)c(Br)n1

| bond | length (Å) |
| --- | --- |
| C1-P2 | 1.832 |
| P2-C3 | 1.850 |
| C3-C4 | 1.510 |
| C4-N5 | 1.358 |
| C4=O6 | 1.218 |
| P2-C7 | 1.832 |
| C7:C8 | 1.395 |
| C8:C9 | 1.386 |
| C9-O10 | 1.372 |
| O10-C11 | 1.359 |
| C11-F12 | 1.312 |
| C11-F13 | 1.329 |
| C11-F14 | 1.330 |
| C9:C15 | 1.391 |
| C15-C16 | 1.494 |
| C16=O17 | 1.196 |
| C16-O18 | 1.352 |
| O18-C19 | 1.411 |
| C19-Cl20 | 1.772 |
| C15:C21 | 1.390 |
| C21-Br22 | 1.889 |
| C21:N23 | 1.317 |
| N23:C7 | 1.345 |

| angle | value (degrees) |
| --- | --- |
| C1-P2-C3 | 102.4 |
| C1-P2-C7 | 101.1 |
| C3-P2-C7 | 100.0 |
| P2-C3-C4 | 114.8 |
| C3-C4-N5 | 115.3 |
| C3-C4-O6 | 121.9 |
| N5-C4-O6 | 122.8 |
| P2-C7-C8 | 121.8 |
| P2-C7-N23 | 115.5 |
| C8-C7-N23 | 122.5 |
| C7-C8-C9 | 117.9 |
| C8-C9-O10 | 125.6 |
| C8-C9-C15 | 120.4 |
| O10-C9-C15 | 114.0 |

## C=C[C@@H]1CCN[C@@H](S(=O)(=O)Nc2ccccc2)CC1

| bond | length (Å) |
| --- | --- |
| C1=C2 | 1.333 |
| C2-C3 | 1.503 |
| C3-C4 | 1.534 |
| C4-C5 | 1.522 |
| C5-N6 | 1.465 |
| N6-C7 | 1.433 |
| C7-S8 | 1.820 |
| S8=O9 | 1.430 |
| S8=O10 | 1.431 |
| S8-N11 | 1.652 |
| N11-C12 | 1.419 |
| C12:C13 | 1.394 |
| C13:C14 | 1.390 |
| C14:C15 | 1.391 |
| C15:C16 | 1.390 |
| C16:C17 | 1.389 |
| C7-C18 | 1.524 |
| C18-C19 | 1.531 |
| C19-C3 | 1.528 |
| C17:C12 | 1.394 |

| angle | value (degrees) |
| --- | --- |
| C1-C2-C3 | 126.7 |
| C2-C3-C4 | 108.1 |
| C2-C3-C19 | 113.2 |
| C4-C3-C19 | 114.1 |
| C3-C4-C5 | 115.3 |
| C4-C5-N6 | 110.7 |
| C5-N6-C7 | 117.8 |
| N6-C7-S8 | 110.5 |
| N6-C7-C18 | 114.2 |
| S8-C7-C18 | 109.9 |
| C7-S8-O9 | 106.0 |
| C7-S8-O10 | 110.5 |
| C7-S8-N11 | 105.8 |
| O9-S8-O10 | 120.6 |

## CC(=O)C/C=C/C=N/C=O

| bond | length (Å) |
| --- | --- |
| C1-C2 | 1.505 |
| C2=O3 | 1.209 |
| C2-C4 | 1.521 |
| C4-C5 | 1.490 |
| C5=C6 | 1.339 |
| C6-C7 | 1.449 |
| C7=N8 | 1.280 |
| N8-C9 | 1.404 |
| C9=O10 | 1.206 |

| angle | value (degrees) |
| --- | --- |
| C1-C2-O3 | 122.5 |
| C1-C2-C4 | 115.8 |
| O3-C2-C4 | 121.7 |
| C2-C4-C5 | 113.2 |
| C4-C5-C6 | 123.9 |
| C5-C6-C7 | 121.3 |
| C6-C7-N8 | 121.4 |
| C7-N8-C9 | 116.4 |
| N8-C9-O10 | 124.8 |